Enthalpies of homolysis of CC(=O)CC=N (computed, gas phase, 298.15 K, ±0.4 kcal/mol)

bond,radicals formed,enthalpy of homolysis (kcal/mol)
C-C,acetyl radical (C[C]=O) + [CH2]C=N,72.6
C-C,[CH2]C(C)=O + [CH]=N,82.9
C-C,methyl radical ([CH3]) + N=CC[C]=O,85.0
C-H,CC(=O)[CH]C=N + hydrogen atom ([H]),85.8
N-H,CC(=O)CC=[N] + hydrogen atom ([H]),90.2
C-H,CC(=O)C[C]=N + hydrogen atom ([H]),95.9
C-H,[CH2]C(=O)CC=N + hydrogen atom ([H]),96.4